## Deprotonation enthalpies (computed, isolated molecules, 298.15 K, ±0.5 kcal/mol)

### CCCN(C)C(=O)CF

ion formed          atom  deprotonation enthalpy (kcal/mol)
CCCN(C)C(=O)[CH-]F  C     374.2

### CP(C)C1NC1CCO

ion formed        atom  deprotonation enthalpy (kcal/mol)
CP(C)C1[N-]C1CCO  N     366.7
CP(C)C1NC1CC[O-]  O     367.4

### CP(C)N(C=O)C(=O)O

ion formed            atom  deprotonation enthalpy (kcal/mol)
CP(C)N(C=O)C(=O)[O-]  O     329.6

### COCCC(=O)C=[N+]=[N-]

ion formed                atom  deprotonation enthalpy (kcal/mol)
COC[CH-]C(=O)C=[N+]=[N-]  C     355.1

### C=CC(O)C(F)(F)F

ion formed          atom  deprotonation enthalpy (kcal/mol)
C=CC([O-])C(F)(F)F  O     357.4